## Computed electron affinities of radicals (isolated molecules, 298.15 K, machine-learned potential, ±0.02 eV)

| radical | anion | electron affinity (eV) |
| --- | --- | --- |
| C=CC(OC=C[SiH3])c1ccc([NH])cc1 | C=CC(OC=C[SiH3])c1ccc([NH-])cc1 | 2.012 |
| O=S(=O)([N]CS)c1cccc(C(F)(F)F)c1 | O=S(=O)([N-]CS)c1cccc(C(F)(F)F)c1 | 3.659 |
| O=S(=O)(NC[S])c1cccc(C(F)(F)F)c1 | O=S(=O)(NC[S-])c1cccc(C(F)(F)F)c1 | 3.123 |
| [C]#CCc1cc(CC(=O)O)n[nH]1 | [C-]#CCc1cc(CC(=O)O)n[nH]1 | 3.892 |
| C#CCc1cc([CH]C(=O)O)n[nH]1 | C#CCc1cc([CH-]C(=O)O)n[nH]1 | 1.913 |
| C#CCc1cc(CC([O])=O)n[nH]1 | C#CCc1cc(CC(=O)[O-])n[nH]1 | 3.466 |
| C#CCC1=CC(CC(=O)O)=N[N]1 | C#CCc1cc(CC(=O)O)n[n-]1 | 3.860 |
| O=Cc1cc2cccc([S])c2[nH]1 | O=Cc1cc2cccc([S-])c2[nH]1 | 2.708 |
| O=CC1=Cc2cccc(S)c2[N]1 | O=Cc1cc2cccc(S)c2[n-]1 | 3.155 |
| [CH2]C(=O)C1Sc2onc(N(O)C=NO)c2C1(C(F)(F)F)C(F)(F)F | [CH2-]C(=O)C1Sc2onc(N(O)C=NO)c2C1(C(F)(F)F)C(F)(F)F | 2.774 |
| CC(=O)[C]1Sc2onc(N(O)C=NO)c2C1(C(F)(F)F)C(F)(F)F | CC(=O)[C-]1Sc2onc(N(O)C=NO)c2C1(C(F)(F)F)C(F)(F)F | 2.798 |
| CC(=O)C1Sc2onc(N([O])C=NO)c2C1(C(F)(F)F)C(F)(F)F | CC(=O)C1Sc2onc(N([O-])C=NO)c2C1(C(F)(F)F)C(F)(F)F | 2.371 |
| COC(=S)[CH]C(C)=O | COC(=S)[CH-]C(C)=O | 2.971 |
| [CH2]C(=O)CC(=S)OC | [CH2-]C(=O)CC(=S)OC | 2.164 |
| CP(C)C=C([O])CC=O | CP(C)C=C([O-])CC=O | 2.468 |
| CP(C)C=C(O)[CH]C=O | CP(C)C=C(O)[CH-]C=O | 2.387 |
| N#CC12CCC[N]C1CCCC(O)C2 | N#CC12CCC[N-]C1CCCC(O)C2 | 1.547 |
| N#CC12CCCNC1CCCC([O])C2 | N#CC12CCCNC1CCCC([O-])C2 | 2.592 |